Calculated reaction enthalpies from bond strengths (isolated molecules, 298.15 K, bond dissociation enthalpies in kJ/mol, ±2 kJ/mol)

C=CNC(C=C)[N+](=O)[O-] + chlorine, ClCl -> C=CNCl + C=CC(Cl)[N+](=O)[O-]; broken N-C in C=CNC(C=C)[N+](=O)[O-] 249.1, Cl-Cl in chlorine, ClCl 242.0; formed N-Cl in C=CNCl 187.6, C-Cl in C=CC(Cl)[N+](=O)[O-] 264.2; ΔH 491.1 - 451.8 = 39.3 kJ/mol